Conformers, calculated (gas phase, atoms numbered as in the SMILES, hydrogens last, machine-learned potential, ±0.4 kJ/mol)

**CS[N@@]1C[C@H]1c1ccccc1**

| conformer | shape | ΔE (kJ/mol) |
| --- | --- | --- |
| 1 | C1-S2-N3-C4 -156°; C4-C5-C6-C7 -178° | 0.0 |
| 2 | C1-S2-N3-C4 111°; C4-C5-C6-C7 149° | 2.5 |

**C[C@@]1(OCN)CC[C@@H](Br)OC1**

| conformer | shape | ΔE (kJ/mol) |
| --- | --- | --- |
| 1 | C1-C2-O3-C4 -74°; C2-O3-C4-N5 -100°; O3-C4-N5-H17 -63°; C1 on C2 equatorial; O3 on C2 axial; Br9 on C8 axial | 0.0 |
| 2 | C1-C2-O3-C4 -74°; C2-O3-C4-N5 169°; O3-C4-N5-H17 -57°; C1 on C2 equatorial; O3 on C2 axial; Br9 on C8 axial | 1.1 |
| 3 | C1-C2-O3-C4 57°; C2-O3-C4-N5 173°; O3-C4-N5-H17 -59°; C1 on C2 equatorial; O3 on C2 axial; Br9 on C8 axial | 4.5 |
| 4 | C1-C2-O3-C4 69°; C2-O3-C4-N5 95°; O3-C4-N5-H17 74°; C1 on C2 equatorial; O3 on C2 axial; Br9 on C8 axial | 13.9 |
| 5 | C1-C2-O3-C4 -76°; C2-O3-C4-N5 168°; O3-C4-N5-H17 160°; C1 on C2 equatorial; O3 on C2 axial; Br9 on C8 axial | 16.7 |